# Geometry, calculated (gas phase, Å, at the energy minimum)

## CSCP(CSC)[C@@H]1CNCC[C@H]1N, C9H21N2PS2

Rotational constants (GHz): 0.586, 0.331, 0.245

35
C9H21N2PS2
C 0.91 3.49 -2.68
H -2.52 -2.91 -1.51
H -2.58 -0.78 2.22
H -2.77 -2.90 0.95
H -1.02 -1.03 -2.26
H 0.50 -1.15 0.38
C -1.69 -3.26 -0.90
N -0.46 -2.90 -1.58
C -1.64 -1.14 0.45
H 2.60 2.62 2.90
H 0.33 -3.33 -1.11
S 2.07 2.86 -1.46
C 0.42 1.64 1.24
C -1.80 -2.65 0.50
H 0.71 -1.27 -2.08
H 1.16 4.53 -2.86
S 1.65 0.58 2.04
H 0.86 2.62 1.07
H -2.45 -0.73 -0.17
H 1.36 0.75 -2.32
P -0.17 1.08 -0.42
C -0.32 -0.77 -0.23
H -0.11 3.42 -2.31
C 1.46 1.17 -1.31
H -1.02 -3.07 1.15
H 1.34 1.98 3.98
C 2.18 1.72 3.33
C -0.25 -1.46 -1.61
H 2.23 0.61 -0.78
N -1.74 -0.48 1.75
H 2.94 1.21 3.92
H -0.46 1.74 1.88
H 1.00 2.94 -3.62
H -1.76 -4.35 -0.86
H -0.95 -0.77 2.33

## COC(=O)c1coc(C(=O)Nc2nncs2)c1, C9H7N3O4S

Rotational constants (GHz): 1.974, 0.147, 0.137

24
C9H7N3O4S
H 2.52 -4.11 -3.87
O 1.70 -2.59 -2.82
C 0.77 -0.88 -1.56
O -0.93 2.52 0.53
C -2.50 3.36 4.57
S -1.98 3.42 2.93
H 1.52 -3.00 -4.85
C 1.32 -1.31 -2.85
O 0.08 -0.89 0.56
C 0.28 0.43 -1.25
O 1.42 -0.59 -3.82
C -1.56 1.76 3.16
H -0.80 0.01 2.45
C 0.62 -1.63 -0.43
H 0.86 -2.65 -0.20
N -1.80 1.28 4.34
C -0.13 0.37 0.04
C 2.26 -3.07 -4.05
H 3.14 -2.50 -4.32
N -2.35 2.22 5.17
C -0.72 1.39 0.91
H -2.92 4.22 5.07
N -1.00 0.96 2.18
H 0.23 1.28 -1.90

## NNC#CCC(=O)Nc1nn[nH]n1, C5H7N7O

Rotational constants (GHz): 0.926, 0.734, 0.468

20
C5H7N7O
H -1.26 0.83 3.04
C 0.43 1.48 0.48
N -0.30 -0.54 -1.63
N -1.49 1.25 2.15
N -2.66 0.62 1.61
C 0.58 -1.25 -0.90
C 2.42 0.37 -0.48
H -1.84 -3.04 -0.81
N 1.89 -0.90 -0.66
H 1.02 1.61 -1.51
N -1.41 -1.23 -1.63
N -1.16 -2.32 -0.94
H 2.53 -1.64 -0.45
H -3.20 1.35 1.16
H 2.11 2.44 -0.38
C -0.44 1.35 1.31
O 3.61 0.48 -0.27
H -2.38 -0.03 0.89
N 0.07 -2.39 -0.44
C 1.48 1.56 -0.53